Tautomeric equilibria (computed, isolated molecules, 298.15 K, ±0.6 kcal/mol)

tautomer A: tautomer B, ΔH (A to B) (kcal/mol), ΔG (A to B) (kcal/mol), B at equilibrium (%)
C=C(O)c1ccc2ccc(N)nc2c1: CC(=O)c1ccc2ccc(N)nc2c1, -12.9, -13.2, >99
C=C(O)c1ccc2ccc(=N)[nH]c2c1: CC(=O)c1ccc2ccc(N)nc2c1, -21.5, -21.8, >99
CC(=O)c1ccc2ccc(=N)[nH]c2c1: CC(=O)c1ccc2ccc(N)nc2c1, -9.5, -9.5, >99
C=C(O)c1ccc2ccc(O)cc2n1: CC(=O)c1ccc2ccc(O)cc2n1, -7.6, -8.4, >99
CC(=O)c1ccc2c(n1)CC(=O)C=C2: CC(=O)c1ccc2ccc(O)cc2n1, -9.7, -9.0, >99
C=C(O)c1ccc2ccc(=O)cc-2[nH]1: CC(=O)c1ccc2ccc(O)cc2n1, -26.0, -26.3, >99
CC(=O)c1ccc2ccc(=O)cc-2[nH]1: CC(=O)c1ccc2ccc(O)cc2n1, -12.8, -12.8, >99
C=C(O)c1ccc2ccc(S(C)(=O)=O)cc2n1: CC(=O)c1ccc2ccc(S(C)(=O)=O)cc2n1, -7.7, -8.5, >99
C=C(O)c1ccc2ccc(S)cc2n1: CC(=O)c1ccc2ccc(S)cc2n1, -7.6, -8.4, >99
CC(=O)c1ccc2ccc(=S)cc-2[nH]1: CC(=O)c1ccc2ccc(S)cc2n1, -14.3, -14.8, >99
C=C(O)c1ccc2ccc(=S)cc-2[nH]1: CC(=O)c1ccc2ccc(S)cc2n1, -27.4, -28.3, >99
CC(=O)c1ccc2c(n1)CC(=S)C=C2: CC(=O)c1ccc2ccc(S)cc2n1, -16.0, -16.0, >99
C=C(O)c1ccc2ccc(S)nc2c1: CC(=O)c1ccc2ccc(S)nc2c1, -12.3, -12.7, >99
C=C(O)c1ccc2c(c1)=NC(=S)CC=2: CC(=O)c1ccc2ccc(S)nc2c1, -50.8, -50.8, >99
CC(=O)c1ccc2ccc(=S)[nH]c2c1: CC(=O)c1ccc2ccc(S)nc2c1, 1.6, 1.3, 11
CC(=O)c1ccc2c(c1)=NC(=S)CC=2: CC(=O)c1ccc2ccc(S)nc2c1, -38.6, -38.3, >99
C=C(O)c1ccc2ccccc2n1: CC(=O)c1ccc2ccccc2n1, -7.6, -8.5, >99
C=C(O)c1ccc2cccnc2c1: CC(=O)c1ccc2cccnc2c1, -12.8, -13.1, >99
CC(C)(C)c1ccc2ccc(C(=N)O)cc2n1: CC(C)(C)c1ccc2ccc(C(N)=O)cc2n1, -11.8, -12.1, >99
CC(C)(C)c1ccc2ccc(C(=N)O)nc2c1: CC(C)(C)c1ccc2ccc(C(N)=O)nc2c1, -11.1, -11.7, >99
CC(C)(C)c1ccc2ccc(=N)[nH]c2c1: CC(C)(C)c1ccc2ccc(N)nc2c1, -8.4, -8.3, >99
CC(C)(C)c1ccc2c(c1)=NC(=O)CC=2: CC(C)(C)c1ccc2ccc(O)nc2c1, -33.3, -32.4, >99
CC(C)(C)c1ccc2ccc(=O)[nH]c2c1: CC(C)(C)c1ccc2ccc(O)nc2c1, 3.6, 3.7, <1
CC(C)(C)c1ccc2ccc(=S)cc-2[nH]1: CC(C)(C)c1ccc2ccc(S)cc2n1, -15.3, -15.7, >99
CC(C)(C)c1ccc2c(n1)CC(=S)C=C2: CC(C)(C)c1ccc2ccc(S)cc2n1, -15.2, -15.2, >99